## Effects of one substituent (computed, gas phase, 298.15 K, ±2 kJ/mol)

### Bond dissociation enthalpy

substituent	molecule	product	bond dissociation enthalpy (kJ/mol)
acetoxy	CC(=O)OC(=C=O)CO	CC(=O)OC(=C=O)[CH]O + [H]	315
2-thienyl	O=C=C(CO)c1cccs1	O=C=C([CH]O)c1cccs1 + [H]	338
formyl	O=C=C(C=O)CO	O=C=C([CH]O)C=O + [H]	373
acetyl	CC(=O)C(=C=O)CO	CC(=O)C(=C=O)[CH]O + [H]	373
H	O=C=CCO	O=C=C[CH]O + [H]	376

substituent	molecule	product	bond dissociation enthalpy (kJ/mol)
acetoxy	C=CC1CN(OC(C)=O)CCO1	C=CC1CN(OC(C)=O)C[CH]O1 + [H]	405
methyl	C=CC1CN(C)CCO1	C=CC1CN(C)C[CH]O1 + [H]	407
bromo	C=CC1CN(Br)CCO1	C=CC1CN(Br)C[CH]O1 + [H]	408
dimethylamino	C=CC1CN(N(C)C)CCO1	C=CC1CN(N(C)C)C[CH]O1 + [H]	408
acetamido	C=CC1CN(NC(C)=O)CCO1	C=CC1CN(NC(C)=O)C[CH]O1 + [H]	413

### Loss of hydrogen from the alcohol

substituent	molecule	product	reaction enthalpy (kJ/mol)
acetoxy	CC(=O)OCOC(=O)C(O)OC(C)=O	CC(=O)OCOC(=O)C(=O)OC(C)=O + [H][H]	79
ethyl	CCC(O)C(=O)OCOC(C)=O	CCC(=O)C(=O)OCOC(C)=O + [H][H]	92
acetyl	CC(=O)OCOC(=O)C(O)C(C)=O	CC(=O)OCOC(=O)C(=O)C(C)=O + [H][H]	112
formyl	CC(=O)OCOC(=O)C(O)C=O	CC(=O)OCOC(=O)C(=O)C=O + [H][H]	125
trifluoromethyl	CC(=O)OCOC(=O)C(O)C(F)(F)F	CC(=O)OCOC(=O)C(=O)C(F)(F)F + [H][H]	130